# Conformers (computed, gas phase, atoms numbered as in the SMILES, hydrogens last, from a machine-learned potential, ±0.004 eV)

## Nc1ccc([SiH2]CCc2ccccc2)cc1

conformer: shape | relative energy (eV)
- 1: H17-N1-C2-C3 -157°; C4-C5-Si6-C7 -123°; C5-Si6-C7-C8 57°; Si6-C7-C8-C9 -74°; C7-C8-C9-C10 110° | 0.000
- 2: H17-N1-C2-C3 27°; C4-C5-Si6-C7 111°; C5-Si6-C7-C8 -80°; Si6-C7-C8-C9 54°; C7-C8-C9-C10 61° | 0.001
- 3: H17-N1-C2-C3 157°; C4-C5-Si6-C7 58°; C5-Si6-C7-C8 48°; Si6-C7-C8-C9 58°; C7-C8-C9-C10 67° | 0.006
- 4: H17-N1-C2-C3 157°; C4-C5-Si6-C7 62°; C5-Si6-C7-C8 51°; Si6-C7-C8-C9 57°; C7-C8-C9-C10 66° | 0.008
- 5: H17-N1-C2-C3 -26°; C4-C5-Si6-C7 -112°; C5-Si6-C7-C8 58°; Si6-C7-C8-C9 -179°; C7-C8-C9-C10 89° | 0.031

## O=C(O)CC[SiH2]CC(=O)O

- 1: O1-C2-O3-H11 1°; O1-C2-C4-C5 26°; C2-C4-C5-Si6 -52°; C4-C5-Si6-C7 -35°; C5-Si6-C7-C8 -56° | 0.000
- 2: O1-C2-O3-H11 0°; O1-C2-C4-C5 -10°; C2-C4-C5-Si6 57°; C4-C5-Si6-C7 -109°; C5-Si6-C7-C8 -62° | 0.035
- 3: O1-C2-O3-H11 -11°; O1-C2-C4-C5 95°; C2-C4-C5-Si6 -66°; C4-C5-Si6-C7 70°; C5-Si6-C7-C8 50° | 0.055
- 4: O1-C2-O3-H11 1°; O1-C2-C4-C5 9°; C2-C4-C5-Si6 79°; C4-C5-Si6-C7 -58°; C5-Si6-C7-C8 -177° | 0.100
- 5: O1-C2-O3-H11 0°; O1-C2-C4-C5 2°; C2-C4-C5-Si6 -179°; C4-C5-Si6-C7 -62°; C5-Si6-C7-C8 178° | 0.119